Computed conformers (gas phase, atoms numbered as in the SMILES, hydrogens last, ±0.1 kcal/mol)

C[Si](C)(C)/C(=N\O)c1cncc(CC(=O)[C@@H]2CCNC2)n1:

| conformer | shape | relative energy (kcal/mol) |
| --- | --- | --- |
| 1 | C1-Si2-C5-N6 -150°; C5-N6-O7-H31 -178°; Si2-C5-C8-C9 -144°; C11-C12-C13-C14 102°; C12-C13-C14-O15 -1° | 0.00 |
| 2 | C1-Si2-C5-N6 98°; C5-N6-O7-H31 -178°; Si2-C5-C8-C9 -147°; C11-C12-C13-C14 -73°; C12-C13-C14-O15 65° | 0.31 |
| 3 | C1-Si2-C5-N6 168°; C5-N6-O7-H31 178°; Si2-C5-C8-C9 148°; C11-C12-C13-C14 126°; C12-C13-C14-O15 103° | 1.35 |
| 4 | C1-Si2-C5-N6 42°; C5-N6-O7-H31 178°; Si2-C5-C8-C9 148°; C11-C12-C13-C14 129°; C12-C13-C14-O15 143° | 1.59 |
| 5 | C1-Si2-C5-N6 169°; C5-N6-O7-H31 177°; Si2-C5-C8-C9 145°; C11-C12-C13-C14 125°; C12-C13-C14-O15 146° | 1.78 |

O=[N+]([O-])c1ccc(CC#CC(F)F)cc1:

| conformer | shape | relative energy (kcal/mol) |
| --- | --- | --- |
| 1 | O1-N2-C4-C5 179°; C6-C7-C8-C9 -27° | 0.00 |
| 2 | O1-N2-C4-C5 0°; C6-C7-C8-C9 90° | 0.48 |
| 3 | O1-N2-C4-C5 -179°; C6-C7-C8-C9 83° | 0.55 |

C[C@@](N)(C#N)CF:

| conformer | shape | relative energy (kcal/mol) |
| --- | --- | --- |
| 1 | C1-C2-N3-H11 -178°; C1-C2-C6-F7 178° | 0.00 |
| 2 | C1-C2-N3-H11 169°; C1-C2-C6-F7 -62° | 0.84 |
| 3 | C1-C2-N3-H11 54°; C1-C2-C6-F7 62° | 1.60 |
| 4 | C1-C2-N3-H11 -60°; C1-C2-C6-F7 -58° | 2.63 |
| 5 | C1-C2-N3-H11 62°; C1-C2-C6-F7 -174° | 4.70 |

COCC/C=C\C1CC1:

| conformer | shape | relative energy (kcal/mol) |
| --- | --- | --- |
| 1 | C1-O2-C3-C4 -177°; O2-C3-C4-C5 64°; C3-C4-C5-C6 124°; C5-C6-C7-C8 145° | 0.00 |
| 2 | C1-O2-C3-C4 175°; O2-C3-C4-C5 -70°; C3-C4-C5-C6 95°; C5-C6-C7-C8 -149° | 0.18 |
| 3 | C1-O2-C3-C4 180°; O2-C3-C4-C5 -66°; C3-C4-C5-C6 123°; C5-C6-C7-C8 -55° | 1.25 |
| 4 | C1-O2-C3-C4 -179°; O2-C3-C4-C5 -175°; C3-C4-C5-C6 -112°; C5-C6-C7-C8 76° | 1.68 |
| 5 | C1-O2-C3-C4 -180°; O2-C3-C4-C5 176°; C3-C4-C5-C6 115°; C5-C6-C7-C8 148° | 1.82 |

O=C(C[C@@H]1CCN(B(O)O)[C@H](Cl)C1)n1ccnn1:

| conformer | shape | relative energy (kcal/mol) |
| --- | --- | --- |
| 1 | O1-C2-C3-C4 99°; C2-C3-C4-C5 -67°; C6-N7-B8-O9 19°; N7-B8-O9-H26 -178°; N7-B8-O10-H27 17° | 0.00 |
| 2 | O1-C2-C3-C4 22°; C2-C3-C4-C5 -175°; C6-N7-B8-O9 6°; N7-B8-O9-H26 177°; N7-B8-O10-H27 179°; C3 on C4 axial; B8 on N7 equatorial; Cl12 on C11 axial | 1.74 |
| 3 | O1-C2-C3-C4 18°; C2-C3-C4-C5 -175°; C6-N7-B8-O9 -175°; N7-B8-O9-H26 178°; N7-B8-O10-H27 177°; C3 on C4 axial; B8 on N7 equatorial; Cl12 on C11 axial | 1.77 |
| 4 | O1-C2-C3-C4 103°; C2-C3-C4-C5 -58°; C6-N7-B8-O9 19°; N7-B8-O9-H26 -180°; N7-B8-O10-H27 -175°; C3 on C4 equatorial; B8 on N7 axial; Cl12 on C11 equatorial | 4.82 |